# Bond strengths of O=C(NCCl)NCC(F)(F)F, computed (gas phase, 298.15 K, ±0.02 eV)

bond	radicals formed	bond dissociation enthalpy (eV)
C-F	O=C(NCCl)NC[C](F)F + fluorine atom ([F])	5.539
N-H	O=C([N]CCl)NCC(F)(F)F + hydrogen atom ([H])	4.600
N-H	O=C([N]CC(F)(F)F)NCCl + hydrogen atom ([H])	4.524
C-N	O=[C]NCCl + [NH]CC(F)(F)F	4.199
C-H	O=C(N[CH]Cl)NCC(F)(F)F + hydrogen atom ([H])	4.171
C-H	O=C(N[CH]C(F)(F)F)NCCl + hydrogen atom ([H])	4.152
C-N	O=[C]NCC(F)(F)F + [NH]CCl	4.144
C-C	[CH2]NC(=O)NCCl + F[C](F)F	4.055
C-N	[NH]C(=O)NCCl + [CH2]C(F)(F)F	4.044
C-N	[NH]C(=O)NCC(F)(F)F + [CH2]Cl	3.956
C-Cl	[CH2]NC(=O)NCC(F)(F)F + chlorine atom ([Cl])	3.444